Heats of reaction (computed, isolated molecules, 298.15 K, ±0.6 kcal/mol)

reaction	type	ΔH (kcal/mol)	ΔG (kcal/mol)
CC(C)c1cocc1N + O[N+](=O)[O-] (nitric acid) ⇌ CC(C)c1c(N)coc1[N+](=O)[O-] + O (water)	nitration of the aromatic ring with nitric acid	-26.0	-24.6
CC(C)c1cocc1N + ClCl (chlorine) ⇌ CC(C)(Cl)c1cocc1N + Cl (hydrogen chloride)	chlorination of a saturated carbon	-33.9	-32.4
Cc1nsnc1C#N + C (methane) ⇌ C#N (hydrogen cyanide) + Cc1nsnc1C	exchange of groups with methane	2.8	2.7
Cc1nsnc1C#N + O (water) ⇌ Cc1nsnc1C(N)=O	addition of water to the C≡N bond	-23.7	-12.0
CCN=NC + ClCl (chlorine) ⇌ CN=NC(C)Cl + Cl (hydrogen chloride)	chlorination of a saturated carbon	-30.1	-29.5
CCN=NC + ClCl (chlorine) ⇌ CN=NCCCl + Cl (hydrogen chloride)	chlorination of a saturated carbon	-27.5	-27.0
COC=C[N+](=O)[O-] + O (water) ⇌ COC(O)C[N+](=O)[O-]	addition of water to the C=C bond	-15.0	-3.8
COC=C[N+](=O)[O-] + 3 [H][H] (hydrogen) ⇌ COC=CN + 2 O (water)	reduction of the nitro group with hydrogen	-105.7	-103.2
CNC(=O)C(N)C1CC1 + [H][H] (hydrogen) ⇌ CCCC(N)C(=O)NC	opening of the three-membered ring with hydrogen	-35.8	-28.0
CNC(=O)C(N)C1CC1 + [H][H] (hydrogen) ⇌ CNC(=O)C(N)C(C)C	opening of the three-membered ring with hydrogen	-37.5	-29.3
C=CCC1CN1[N+](=O)[O-] + C (methane) ⇌ C=C (ethylene) + CCC1CN1[N+](=O)[O-]	exchange of groups with methane	4.8	4.0
C=CCC1CN1[N+](=O)[O-] + ClCl (chlorine) ⇌ C=CC(Cl)C1CN1[N+](=O)[O-] + Cl (hydrogen chloride)	chlorination of a saturated carbon	-28.3	-27.2
NCc1ccc(N)cc1 + ClCl (chlorine) ⇌ Nc1ccc(C(N)Cl)cc1 + Cl (hydrogen chloride)	chlorination of a saturated carbon	-34.8	-33.6
NCc1ccc(N)cc1 + ClCl (chlorine) ⇌ NCc1ccc(N)c(Cl)c1 + Cl (hydrogen chloride)	chlorination of the aromatic ring	-30.8	-30.0
CCNC(=O)NCOC + C (methane) ⇌ CC (ethane) + CNC(=O)NCOC	exchange of groups with methane	4.8	3.5
CCNC(=O)NCOC + O (water) ⇌ CCNC(=O)O + COCN	hydrolysis of the C(=O)-N bond	2.6	0.8